Electron affinities of radicals, calculated (gas phase, 298.15 K, machine-learned potential, ±0.4 kcal/mol)

radical: anion | electron affinity (kcal/mol)
C1C[N]C1: C1C[N-]C1 | 12.1
C1CC(C2CC2)[N]1: C1CC(C2CC2)[N-]1 | 17.7
C#CC1CC[N]1: C#CC1CC[N-]1 | 21.7
O=C[C]1CCCO1: O=C[C-]1CCCO1 | 25.4
[S]C1CCCO1: [S-]C1CCCO1 | 51.6
[O]C1CCCO1: [O-]C1CCCO1 | 52.1
[C]#CC1CCN1: [C-]#CC1CCN1 | 71.1